Isomers (computed, isolated molecules, 298.15 K)

C6H10FNO4S (±1 kJ/mol)

isomer: ΔH relative to the lowest isomer listed (kJ/mol)
- CC(=O)[C@@H]1CS[C@H](F)O[C@]1(O)NO: 11
- CC(=O)[C@@H]1CS[C@@H](F)O[C@]1(O)NO: 7
- CC(=O)[C@@H]1CS[C@@H](F)O[C@@]1(O)NO: 0
- CC(=O)[C@@H]1CS[C@H](F)O[C@@]1(O)NO: 9

C8H12NOP (±0.9 kJ/mol)

- CP(C)C/N=C/c1ccco1: 0
- CP(C)C/N=C\c1ccco1: 13

C15H15NO2 (±3 kJ/mol)

- COC(=O)c1cccc(NCc2ccccc2)c1: 51
- O=C(O)CNc1cccc(Cc2ccccc2)c1: 11
- CC(=O)OCNc1cccc(-c2ccccc2)c1: 14
- O=C(O)c1cccc(NCCc2ccccc2)c1: 0

C6H8N2O3S (±2 kJ/mol)

- CS[C@@H]1C(=O)NC(=O)[C@H]1C(N)=O: 0
- COc1cnc(S(C)(=O)=O)cn1: 249